## Computed bond lengths and angles (isolated molecules, atoms numbered as in the SMILES, hydrogens last)

### C=C[C@H](O/C=C\[C@H]1CO1)C(F)F

bond	length (Å)
C1=C2	1.331
C2-C3	1.501
C3-O4	1.412
O4-C5	1.365
C5=C6	1.332
C6-C7	1.470
C7-C8	1.466
C8-O9	1.425
C3-C10	1.518
C10-F11	1.351
C10-F12	1.357
O9-C7	1.438

angle	value (degrees)
C1-C2-C3	123.6
C2-C3-O4	112.9
C2-C3-C10	111.2
O4-C3-C10	105.1
C3-O4-C5	114.9
O4-C5-C6	121.7
C5-C6-C7	124.1
C6-C7-C8	120.9
C6-C7-O9	115.6
C8-C7-O9	58.8
C7-C8-O9	59.6
C8-O9-C7	61.6
C3-C10-F11	110.0
C3-C10-F12	109.0

### CC(C)(C)[C@H]1CC[C@H]([Si](C)(C)C)NC1

bond	length (Å)
C1-C2	1.530
C2-C3	1.530
C2-C4	1.531
C2-C5	1.548
C5-C6	1.530
C6-C7	1.527
C7-C8	1.527
C8-Si9	1.888
Si9-C10	1.866
Si9-C11	1.872
Si9-C12	1.870
C8-N13	1.466
N13-C14	1.462
C14-C5	1.527

angle	value (degrees)
C1-C2-C3	108.6
C1-C2-C4	108.7
C1-C2-C5	112.6
C3-C2-C4	107.6
C3-C2-C5	109.5
C4-C2-C5	109.6
C2-C5-C6	114.4
C2-C5-C14	113.8
C6-C5-C14	108.2
C5-C6-C7	110.9
C6-C7-C8	111.5
C7-C8-Si9	112.4
C7-C8-N13	108.1
Si9-C8-N13	110.2

### CP(C)[C@H]1[C@H](S)[C@@](Br)(C(=O)O)[C@]1(O)/N=N/c1nnn[nH]1

bond	length (Å)
C1-P2	1.839
P2-C3	1.833
P2-C4	1.846
C4-C5	1.549
C5-S6	1.788
C5-C7	1.550
C7-Br8	1.931
C7-C9	1.508
C9=O10	1.200
C9-O11	1.340
C7-C12	1.568
C12-O13	1.386
C12-N14	1.454
N14=N15	1.247
N15-C16	1.399
C16:N17	1.310
N17:N18	1.357
N18:N19	1.296
N19:N20	1.337
C12-C4	1.545
N20:C16	1.341

angle	value (degrees)
C1-P2-C3	99.4
C1-P2-C4	98.5
C3-P2-C4	101.5
P2-C4-C5	125.0
P2-C4-C12	117.4
C5-C4-C12	87.8
C4-C5-S6	116.6
C4-C5-C7	88.6
S6-C5-C7	122.9
C5-C7-Br8	114.3
C5-C7-C9	116.3
C5-C7-C12	87.0
Br8-C7-C9	108.3
Br8-C7-C12	114.5

### C#CCC/N=C(/CC)OC

bond	length (Å)
C1#C2	1.206
C2-C3	1.461
C3-C4	1.525
C4-N5	1.454
N5=C6	1.265
C6-C7	1.502
C7-C8	1.518
C6-O9	1.364
O9-C10	1.421

angle	value (degrees)
C1-C2-C3	178.4
C2-C3-C4	112.0
C3-C4-N5	108.8
C4-N5-C6	117.4
N5-C6-C7	121.6
N5-C6-O9	119.9
C7-C6-O9	118.5
C6-C7-C8	112.9
C6-O9-C10	119.7

### O=[N+]([O-])c1cccc2c1CCC2

bond	length (Å)
O1=N2	1.224
N2-O3	1.222
N2-C4	1.465
C4:C5	1.391
C5:C6	1.387
C6:C7	1.394
C7:C8	1.386
C8:C9	1.399
C9-C10	1.507
C10-C11	1.538
C11-C12	1.535
C9:C4	1.388
C12-C8	1.506

angle	value (degrees)
O1-N2-O3	124.6
O1-N2-C4	117.5
O3-N2-C4	117.9
N2-C4-C5	117.6
N2-C4-C9	120.6
C5-C4-C9	121.8
C4-C5-C6	119.2
C5-C6-C7	120.3
C6-C7-C8	119.5
C7-C8-C9	121.3
C7-C8-C12	128.6
C9-C8-C12	110.1
C8-C9-C10	110.3
C8-C9-C4	117.9

### C(=C\c1ccoc1)/c1cccnc1

bond	length (Å)
C1=C2	1.343
C2-C3	1.449
C3:C4	1.440
C4:C5	1.352
C5:O6	1.361
O6:C7	1.357
C1-C8	1.461
C8:C9	1.398
C9:C10	1.384
C10:C11	1.392
C11:N12	1.334
N12:C13	1.333
C7:C3	1.362
C13:C8	1.399

angle	value (degrees)
C2-C1-C8	125.8
C1-C2-C3	124.6
C2-C3-C4	129.1
C2-C3-C7	125.7
C4-C3-C7	105.2
C3-C4-C5	106.2
C4-C5-O6	111.0
C5-O6-C7	106.4
O6-C7-C3	111.2
C1-C8-C9	124.2
C1-C8-C13	119.0
C9-C8-C13	116.8
C8-C9-C10	119.2
C9-C10-C11	119.0